**Computed conformers (isolated molecules, atoms numbered as in the SMILES, hydrogens last, ±0.4 kJ/mol)**

**C=C/C=C/C(=O)OCC(C)=O**

conformer: shape, relative energy (kJ/mol)
1: C1-C2-C3-C4 -179°; C3-C4-C5-O6 0°; C4-C5-O7-C8 178°; C5-O7-C8-C9 82°; O7-C8-C9-C10 -2°, 0.00
2: C1-C2-C3-C4 180°; C3-C4-C5-O6 -178°; C4-C5-O7-C8 -175°; C5-O7-C8-C9 71°; O7-C8-C9-C10 -170°, 2.36
3: C1-C2-C3-C4 179°; C3-C4-C5-O6 178°; C4-C5-O7-C8 178°; C5-O7-C8-C9 79°; O7-C8-C9-C10 4°, 2.52
4: C1-C2-C3-C4 180°; C3-C4-C5-O6 -1°; C4-C5-O7-C8 180°; C5-O7-C8-C9 167°; O7-C8-C9-C10 -18°, 4.00

**COC1(OC)C[C@@H]2OC[C@@H]2CO1**

1: C1-O2-C3-O4 -174°; O2-C3-O4-C5 54°, 0.00
2: C1-O2-C3-O4 57°; O2-C3-O4-C5 68°, 5.86
3: C1-O2-C3-O4 -166°; O2-C3-O4-C5 55°, 8.10
4: C1-O2-C3-O4 64°; O2-C3-O4-C5 53°, 8.96
5: C1-O2-C3-O4 62°; O2-C3-O4-C5 56°, 9.96

**COC1(OC)C[C@@H]2OC[C@H]2CO1**

1: C1-O2-C3-O4 -61°; O2-C3-O4-C5 -60°; O2 on C3 axial; O4 on C3 equatorial; O8 on C7 equatorial; C9 on C10 equatorial, 0.00
2: C1-O2-C3-O4 56°; O2-C3-O4-C5 -171°; O2 on C3 axial; O4 on C3 equatorial; O8 on C7 equatorial; C9 on C10 equatorial, 0.36
3: C1-O2-C3-O4 52°; O2-C3-O4-C5 61°, 8.36

**N=C(CBr)[C@@H]1CO1**

1: N1-C2-C3-Br4 -121°; N1-C2-C5-C6 64°; hydrogen bond N1-H···O7 2.26 Å, 0.00
2: N1-C2-C3-Br4 114°; N1-C2-C5-C6 66°; hydrogen bond N1-H···O7 2.26 Å, 2.18
3: N1-C2-C3-Br4 -1°; N1-C2-C5-C6 -59°, 12.43
4: N1-C2-C3-Br4 -113°; N1-C2-C5-C6 -51°, 14.94
5: N1-C2-C3-Br4 -111°; N1-C2-C5-C6 -38°, 15.87

**O=C(N[C@H]1C[C@H]2CCC[C@H]2C1)c1cccc(F)c1**

1: O1-C2-N3-C4 -6°; C2-N3-C4-C5 165°; O1-C2-C12-C13 25°, 0.00
2: O1-C2-N3-C4 -3°; C2-N3-C4-C5 165°; O1-C2-C12-C13 24°, 0.01
3: O1-C2-N3-C4 0°; C2-N3-C4-C5 79°; O1-C2-C12-C13 25°, 0.76
4: O1-C2-N3-C4 5°; C2-N3-C4-C5 77°; O1-C2-C12-C13 157°, 4.61
5: O1-C2-N3-C4 1°; C2-N3-C4-C5 163°; O1-C2-C12-C13 159°, 5.46

**O=Cc1nccc(Cc2ccccc2)n1**

1: O1-C2-C3-N4 179°; C6-C7-C8-C9 -89°; C7-C8-C9-C10 111°, 0.00
2: O1-C2-C3-N4 -1°; C6-C7-C8-C9 -1°; C7-C8-C9-C10 -87°, 0.62
3: O1-C2-C3-N4 -178°; C6-C7-C8-C9 66°; C7-C8-C9-C10 67°, 1.00
4: O1-C2-C3-N4 -1°; C6-C7-C8-C9 92°; C7-C8-C9-C10 74°, 2.34
5: O1-C2-C3-N4 -1°; C6-C7-C8-C9 -73°; C7-C8-C9-C10 108°, 2.60